# Effects of one substituent, calculated (gas phase, 298.15 K, machine-learned potential, ±0.5 kcal/mol)

## Bond dissociation enthalpy

substituent: molecule, product, bond dissociation enthalpy (kcal/mol)
dimethylamino: CN(C)c1cccc(C(=O)OCCO)c1, CN(C)c1cccc(C([O])=O)c1 + [CH2]CO, 90.1
tert-butyl: CC(C)(C)c1cccc(C(=O)OCCO)c1, CC(C)(C)c1cccc(C([O])=O)c1 + [CH2]CO, 90.3
amino: Nc1cccc(C(=O)OCCO)c1, Nc1cccc(C([O])=O)c1 + [CH2]CO, 90.3
formyl: O=Cc1cccc(C(=O)OCCO)c1, [O]C(=O)c1cccc(C=O)c1 + [CH2]CO, 91.0
methylsulfonyl: CS(=O)(=O)c1cccc(C(=O)OCCO)c1, CS(=O)(=O)c1cccc(C([O])=O)c1 + [CH2]CO, 91.6

substituent: molecule, product, bond dissociation enthalpy (kcal/mol)
carbamoyl: C=CN(C(N)=O)C(=O)O, C=CN([C]=O)C(N)=O + [OH], 107.5
amino: C=CN(N)C(=O)O, C=CN(N)[C]=O + [OH], 108.6
acetamido: C=CN(NC(C)=O)C(=O)O, C=CN([C]=O)NC(C)=O + [OH], 108.9
dihydroxyboryl: C=CN(B(O)O)C(=O)O, C=CN([C]=O)B(O)O + [OH], 109.1
H: C=CNC(=O)O, C=CN[C]=O + [OH], 110.2

## Deprotonation enthalpy

substituent: molecule, product, deprotonation enthalpy (kcal/mol)
hydroxy: CC(O)CCC=O, CC(O)C[CH-]C=O, 351.2
acetoxy: CC(=O)OC(C)CCC=O, CC(=O)OC(C)C[CH-]C=O, 357.1
methoxycarbonyl: COC(=O)C(C)CCC=O, COC(=O)C(C)C[CH-]C=O, 358.3
methylthio: CSC(C)CCC=O, CSC(C)C[CH-]C=O, 359.7
H: CCCCC=O, CCC[CH-]C=O, 363.7